**Computed enthalpies of isomers (isolated molecules, 298.15 K)**

C13H11NO4 (±0.8 kcal/mol):

isomer: enthalpy above the lowest of these (kcal/mol)
- COC(=O)[C@@H]1COC(=O)[C@H]1c1ccc(C#N)cc1: 14.1
- O=[N+]([O-])c1ccc(/C=C(\O)Cc2ccco2)cc1: 101.4
- C#CCC(=O)/C=C\[C@@H](O)c1ccc([N+](=O)[O-])cc1: 138.4
- COC(=O)[C@@H]1C(=O)OC[C@H]1c1ccc(C#N)cc1: 15.1
- CC(=O)c1cc(Cc2ccccc2)oc1[N+](=O)[O-]: 99.8
- COC(=O)c1ccc2ccc(OC(C)=O)nc2c1: 0.0
- O=C(O)/C=C/C=C/C=C/c1ccc([N+](=O)[O-])cc1: 92.1
- CC#CCC(=O)C(=O)Cc1ccc([N+](=O)[O-])cc1: 122.8
- C#CCCOC(=O)/C=C/c1ccc([N+](=O)[O-])cc1: 124.6

C9H7F2N5 (±0.7 kcal/mol):

- N#C[C@@H]1C[C@]1(N)C#Cc1ncnn1C(F)F: 34.9
- FC(F)c1[nH]nnc1/C=N/c1cccnc1: 0.0
- FC(F)c1cc(/C=C/c2nnn[nH]2)ccn1: 2.9

C7H12N2O2 (±0.5 kcal/mol):

- O=[N+]([O-])[C@@H]1CCN[C@H]2CC[C@H]21: 102.1
- CC(C)(C)[C@@H](C#N)C[N+](=O)[O-]: 85.8
- O=C(NC1CCC1)N[C@@H]1CO1: 55.5
- CC(=O)NC/C=C\CC(N)=O: 9.7
- C=CN1CCN(C(=O)O)CC1: 25.2
- N#C[C@@]1(CO)C[C@H](N)C[C@@H]1O: 30.6
- O=[N+]([O-])[C@@]12CC[C@@H]1CCNC2: 99.6
- CN(C)C[C@@H](C#N)CC(=O)O: 26.8
- CCC[C@@](N)(C#N)OC(C)=O: 20.3
- CCN1C[C@@H](C(N)=O)CC1=O: 0.0
- CC(C)[C@@](O)(C#N)CC(N)=O: 12.3
- CC(=O)O[C@@H](C#N)CN(C)C: 38.3

C12H17N5 (±0.3 kcal/mol):

- C(=N\c1cc2c(nn1)NCC2)/[C@@H]1CCCCN1: 0.0
- C(=N/c1cc2c(nn1)NCC2)/[C@@H]1CCCCN1: 3.2